**Geometry of C[Si](C)(C)[C@@H]1C=CCC[C@@H]1[N+](=O)[O-], C9H17NO2Si (computed, isolated molecules, Å, at the energy minimum)**

30
C[Si](C)(C)[C@@H]1C=CCC[C@@H]1[N+](=O)[O-] C9H17NO2Si
H 1.7946 0.3465 1.9244
H 0.4438 -0.7457 -2.3532
H -1.2478 -0.8315 -2.8433
H 3.0844 0.8906 -0.1679
C -0.5593 -0.3874 -2.1218
C 1.4230 0.0873 0.9327
H 0.1453 -3.0461 -0.3677
C -2.8708 -0.4276 -0.1358
H -3.4946 -1.0399 -0.7893
O 2.2672 -1.6641 -0.3816
H 1.5956 0.7683 -1.0880
H -3.1899 -0.6131 0.8913
C 1.6460 2.4565 0.2538
C 2.0044 1.0188 -0.1120
C -0.8621 -2.7037 -0.1330
N 1.8988 -1.3244 0.7340
H 2.2914 2.8129 1.0621
C -0.1090 0.1032 0.9494
H -1.0828 -2.9869 0.8968
C 0.2104 2.5827 0.6718
H -3.0725 0.6178 -0.3702
H 1.8440 3.1086 -0.5981
C -0.5624 1.5362 0.9777
H -0.2057 3.5798 0.7406
O 1.8443 -2.0624 1.7060
H -0.4337 -0.3712 1.8832
H -1.5893 1.7108 1.2735
H -0.5846 0.6943 -2.2614
Si -1.0722 -0.8679 -0.3931
H -1.5563 -3.2424 -0.7812

Rotational constants (GHz): 0.805, 0.727, 0.499